# Computed conformers (gas phase, atoms numbered as in the SMILES, hydrogens last, ±0.4 kJ/mol)

## O=C(C[C@@H]1O[C@@H](C(=O)F)[C@H]1S)c1cccs1

conformer: shape | ΔE (kJ/mol)
- 1: O1-C2-C3-C4 13°; C2-C3-C4-O5 56°; O5-C6-C7-O8 18°; C6-C10-S11-H22 54°; O1-C2-C12-C13 180° | 0.00
- 2: O1-C2-C3-C4 -97°; C2-C3-C4-O5 167°; O5-C6-C7-O8 21°; C6-C10-S11-H22 57°; O1-C2-C12-C13 -179° | 1.86
- 3: O1-C2-C3-C4 80°; C2-C3-C4-O5 56°; O5-C6-C7-O8 10°; C6-C10-S11-H22 -94°; O1-C2-C12-C13 -172° | 1.96
- 4: O1-C2-C3-C4 -7°; C2-C3-C4-O5 175°; O5-C6-C7-O8 -162°; C6-C10-S11-H22 156°; O1-C2-C12-C13 179° | 5.28
- 5: O1-C2-C3-C4 -6°; C2-C3-C4-O5 176°; O5-C6-C7-O8 -162°; C6-C10-S11-H22 155°; O1-C2-C12-C13 -2° | 8.56

## O=C(C[C@@H]1O[C@H](C(=O)F)[C@@H]1S)c1cccs1

- 1: O1-C2-C3-C4 -1°; C2-C3-C4-O5 -179°; O5-C6-C7-O8 -8°; C6-C10-S11-H22 -170°; O1-C2-C12-C13 -179° | 0.00
- 2: O1-C2-C3-C4 7°; C2-C3-C4-O5 177°; O5-C6-C7-O8 -13°; C6-C10-S11-H22 -41°; O1-C2-C12-C13 179° | 0.18
- 3: O1-C2-C3-C4 -3°; C2-C3-C4-O5 -178°; O5-C6-C7-O8 -7°; C6-C10-S11-H22 -169°; O1-C2-C12-C13 -1° | 4.30
- 4: O1-C2-C3-C4 5°; C2-C3-C4-O5 -179°; O5-C6-C7-O8 -178°; C6-C10-S11-H22 77°; O1-C2-C12-C13 180° | 6.77

## C[Si](C)(C)[C@@H]1OC[C@@](N)(F)[C@@H](CCO)[C@H]1Cl

- 1: C1-Si2-C5-O6 -152°; C7-C8-N9-H29 58°; C8-C11-C12-C13 180°; C11-C12-C13-O14 54°; C12-C13-O14-H36 174°; Si2 on C5 axial; N9 on C8 equatorial; F10 on C8 axial; C12 on C11 equatorial; Cl16 on C15 axial | 0.00
- 2: C1-Si2-C5-O6 -151°; C7-C8-N9-H29 54°; C8-C11-C12-C13 47°; C11-C12-C13-O14 -73°; C12-C13-O14-H36 91°; Si2 on C5 axial; N9 on C8 equatorial; F10 on C8 axial; C12 on C11 equatorial; Cl16 on C15 axial; hydrogen bond N9-H···O14 2.23 Å | 6.40
- 3: C1-Si2-C5-O6 -33°; C7-C8-N9-H29 57°; C8-C11-C12-C13 -177°; C11-C12-C13-O14 174°; C12-C13-O14-H36 67°; Si2 on C5 axial; N9 on C8 equatorial; F10 on C8 axial; C12 on C11 equatorial; Cl16 on C15 axial | 8.43
- 4: C1-Si2-C5-O6 -153°; C7-C8-N9-H29 41°; C8-C11-C12-C13 -65°; C11-C12-C13-O14 -41°; C12-C13-O14-H36 73°; Si2 on C5 axial; N9 on C8 equatorial; F10 on C8 axial; C12 on C11 equatorial; Cl16 on C15 axial; hydrogen bond O14-H···N9 2.22 Å | 9.90
- 5: C1-Si2-C5-O6 91°; C7-C8-N9-H29 180°; C8-C11-C12-C13 -84°; C11-C12-C13-O14 85°; C12-C13-O14-H36 179°; Si2 on C5 axial; N9 on C8 equatorial; F10 on C8 axial; C12 on C11 equatorial; Cl16 on C15 axial; hydrogen bond N9-H···O14 1.94 Å | 10.04

## C[Si](C)(C)[C@@H]1OC[C@@](N)(F)[C@H](CCO)[C@@H]1Cl

- 1: C1-Si2-C5-O6 42°; C7-C8-N9-H29 176°; C8-C11-C12-C13 62°; C11-C12-C13-O14 -76°; C12-C13-O14-H36 80°; Si2 on C5 equatorial; N9 on C8 axial; F10 on C8 equatorial; C12 on C11 equatorial; Cl16 on C15 axial | 0.00
- 2: C1-Si2-C5-O6 42°; C7-C8-N9-H29 180°; C8-C11-C12-C13 175°; C11-C12-C13-O14 -54°; C12-C13-O14-H36 -177°; Si2 on C5 equatorial; N9 on C8 axial; F10 on C8 equatorial; C12 on C11 equatorial; Cl16 on C15 axial | 4.13
- 3: C1-Si2-C5-O6 43°; C7-C8-N9-H29 -92°; C8-C11-C12-C13 51°; C11-C12-C13-O14 -88°; C12-C13-O14-H36 47°; Si2 on C5 equatorial; N9 on C8 axial; F10 on C8 equatorial; C12 on C11 equatorial; Cl16 on C15 axial; hydrogen bond O14-H···N9 2.11 Å | 7.84
- 4: C1-Si2-C5-O6 -75°; C7-C8-N9-H29 -91°; C8-C11-C12-C13 149°; C11-C12-C13-O14 61°; C12-C13-O14-H36 174°; Si2 on C5 equatorial; N9 on C8 axial; F10 on C8 equatorial; C12 on C11 equatorial; Cl16 on C15 axial | 9.63
- 5: C1-Si2-C5-O6 168°; C7-C8-N9-H29 -180°; C8-C11-C12-C13 172°; C11-C12-C13-O14 -174°; C12-C13-O14-H36 -173°; Si2 on C5 equatorial; N9 on C8 axial; F10 on C8 equatorial; C12 on C11 equatorial; Cl16 on C15 axial | 10.06